**Conformers of O=C(N[C@H]1CCCSCC1)NS(=O)(=O)c1c(C(F)(F)F)noc1F, computed (isolated molecules, atoms numbered as in the SMILES, hydrogens last, from a machine-learned potential, ±0.1 kcal/mol)**

conformer: shape, relative energy (kcal/mol)
1: O1-C2-N3-C4 4°; C2-N3-C4-C5 159°; O1-C2-N11-S12 153°; C2-N11-S12-O13 53°; N11-S12-C15-C16 -73°; hydrogen bond N3-H···O13 2.07 Å, 0.00
2: O1-C2-N3-C4 -5°; C2-N3-C4-C5 159°; O1-C2-N11-S12 -153°; C2-N11-S12-O13 -53°; N11-S12-C15-C16 75°; hydrogen bond N3-H···O13 2.06 Å, 0.34
3: O1-C2-N3-C4 1°; C2-N3-C4-C5 151°; O1-C2-N11-S12 147°; C2-N11-S12-O13 55°; N11-S12-C15-C16 -74°; hydrogen bond N3-H···O13 2.05 Å, 0.95
4: O1-C2-N3-C4 -4°; C2-N3-C4-C5 168°; O1-C2-N11-S12 -155°; C2-N11-S12-O13 -50°; N11-S12-C15-C16 -125°; hydrogen bond N3-H···O13 2.08 Å, 1.30
5: O1-C2-N3-C4 -5°; C2-N3-C4-C5 157°; O1-C2-N11-S12 -154°; C2-N11-S12-O13 175°; N11-S12-C15-C16 -124°; hydrogen bond N3-H···O14 2.09 Å, 1.72